**Computed bond dissociation enthalpy by substituent (gas phase, 298.15 K, ±2 kJ/mol)**

| substituent | molecule | product | bond dissociation enthalpy (kJ/mol) |
| --- | --- | --- | --- |
| methoxycarbonyl | COC(=O)CC#CCC(F)(F)F | COC(=O)[CH]C#CCC(F)(F)F + [H] | 359 |
| formyl | O=CCC#CCC(F)(F)F | O=C[CH]C#CCC(F)(F)F + [H] | 348 |
| phenyl | FC(F)(F)CC#CCc1ccccc1 | FC(F)(F)CC#C[CH]c1ccccc1 + [H] | 330 |
| methylsulfonyl | CS(=O)(=O)CC#CCC(F)(F)F | CS(=O)(=O)[CH]C#CCC(F)(F)F + [H] | 384 |
| dimethylamino | CN(C)CC#CCC(F)(F)F | CN(C)[CH]C#CCC(F)(F)F + [H] | 340 |
| benzyl | FC(F)(F)CC#CCCc1ccccc1 | FC(F)(F)CC#C[CH]Cc1ccccc1 + [H] | 377 |
| ethyl | CCCC#CCC(F)(F)F | CC[CH]C#CCC(F)(F)F + [H] | 375 |
| hydroxy | OCC#CCC(F)(F)F | O[CH]C#CCC(F)(F)F + [H] | 351 |

| substituent | molecule | product | bond dissociation enthalpy (kJ/mol) |
| --- | --- | --- | --- |
| ethyl | CCc1cccc(S(C)=O)c1 | CCc1[c]ccc(S(C)=O)c1 + [H] | 473 |
| vinyl | C=Cc1cccc(S(C)=O)c1 | C=Cc1[c]ccc(S(C)=O)c1 + [H] | 472 |
| H | methylsulfinylbenzene, CS(=O)c1ccccc1 | CS(=O)c1cc[c]cc1 + [H] | 473 |
| carbamoyl | CS(=O)c1cccc(C(N)=O)c1 | CS(=O)c1cc[c]c(C(N)=O)c1 + [H] | 468 |
| carboxy | CS(=O)c1cccc(C(=O)O)c1 | CS(=O)c1cc[c]c(C(=O)O)c1 + [H] | 478 |
| acetamido | CC(=O)Nc1cccc(S(C)=O)c1 | CC(=O)Nc1[c]ccc(S(C)=O)c1 + [H] | 475 |

| substituent | molecule | product | bond dissociation enthalpy (kJ/mol) |
| --- | --- | --- | --- |
| hydroxymethyl | CC(=O)NCOC(=O)C(N)CO | CC(=O)NC[O] + NC([C]=O)CO | 423 |
| acetoxy | CC(=O)NCOC(=O)C(N)OC(C)=O | CC(=O)NC[O] + CC(=O)OC(N)[C]=O | 425 |
| tert-butyl | CC(=O)NCOC(=O)C(N)C(C)(C)C | CC(=O)NC[O] + CC(C)(C)C(N)[C]=O | 418 |
| ethyl | CCC(N)C(=O)OCNC(C)=O | CCC(N)[C]=O + CC(=O)NC[O] | 419 |
| methoxycarbonyl | COC(=O)C(N)C(=O)OCNC(C)=O | COC(=O)C(N)[C]=O + CC(=O)NC[O] | 421 |
| trifluoromethyl | CC(=O)NCOC(=O)C(N)C(F)(F)F | CC(=O)NC[O] + NC([C]=O)C(F)(F)F | 425 |
| acetyl | CC(=O)NCOC(=O)C(N)C(C)=O | CC(=O)NC[O] + CC(=O)C(N)[C]=O | 427 |
| nitro | CC(=O)NCOC(=O)C(N)[N+](=O)[O-] | CC(=O)NC[O] + NC([C]=O)[N+](=O)[O-] | 431 |